Proton affinities of CSC(NCC#N)C(=O)O (calculated, gas phase, 298.15 K, from a machine-learned potential, ±0.02 eV):

ion formed: atom | proton affinity (eV)
CSC([NH2+]CC#N)C(=O)O: N | 9.010
C[SH+]C(NCC#N)C(=O)O: S | 8.599
CSC(NCC#N)C(O)=[OH+]: O | 8.557
CSC(NCC#[NH+])C(=O)O: N | 8.344
CSC(NCC#N)C(=O)[OH2+]: O | 7.762